Calculated isomers (isolated molecules, 298.15 K)

C6H7F3O2 (±0.5 kcal/mol):

| isomer | ΔH relative to the lowest isomer listed (kcal/mol) |
| --- | --- |
| COC(=O)/C=C/CC(F)(F)F | 0.0 |
| C=CO[C@H](C=C)OC(F)(F)F | 32.5 |

C9H20N4 (±0.2 kcal/mol):

| isomer | ΔH relative to the lowest isomer listed (kcal/mol) |
| --- | --- |
| CN[C@H]1C[C@H]2CCCN[C@@]2(NN)C1 | 0.0 |
| CN[C@H]1C[C@H]2CCCN[C@]2(NN)C1 | 2.8 |
| CN[C@H]1C[C@@H]2CCCN[C@]2(NN)C1 | 2.8 |
| CN[C@H]1C[C@@H]2CCCN[C@@]2(NN)C1 | 5.9 |

C12H9F3N2O (±0.8 kcal/mol):

| isomer | ΔH relative to the lowest isomer listed (kcal/mol) |
| --- | --- |
| CC(=O)Nc1ccc2ccc(C(F)(F)F)cc2n1 | 0.0 |
| CC(=O)Nc1ccc2ccc(C(F)(F)F)nc2c1 | 7.7 |
| CC(=O)Nc1cccc2cc(C(F)(F)F)ncc12 | 10.0 |
| FC(F)(F)Oc1ccnc(Cc2ccccc2)n1 | 22.5 |
| OCc1nccc(-c2ccc(C(F)(F)F)cc2)n1 | 23.6 |
| FC(F)(F)c1ccc(OCc2ccncc2)nc1 | 33.7 |
| N#CC[C@](O)(C#N)Cc1ccc(C(F)(F)F)cc1 | 36.8 |
| N#CC/C=N/C(=O)Cc1ccc(C(F)(F)F)cc1 | 38.5 |

C14H22S3 (±0.3 kcal/mol):

| isomer | ΔH relative to the lowest isomer listed (kcal/mol) |
| --- | --- |
| S/C(=C\C1CCC1)[C@]12CCCC[C@H]1CSCS2 | 0.0 |
| S/C(=C\C1CCC1)[C@]12CCCC[C@@H]1CSCS2 | 1.9 |
| S/C(=C/C1CCC1)[C@]12CCCC[C@H]1CSCS2 | 9.7 |
| S/C(=C/C1CCC1)[C@]12CCCC[C@@H]1CSCS2 | 10.1 |

C11H13N5O4Si (±0.3 kcal/mol):

| isomer | ΔH relative to the lowest isomer listed (kcal/mol) |
| --- | --- |
| C[Si](C)(C)c1onnc1C(=O)Oc1ccc(/C=N/O)nn1 | 0.0 |
| C[Si](C)(C)c1onnc1C(=O)Oc1ccc(/C=N\O)nn1 | 2.3 |

C5H5F3N2O5 (±0.2 kcal/mol):

| isomer | ΔH relative to the lowest isomer listed (kcal/mol) |
| --- | --- |
| O=[N+]([O-])[C@H]1O[C@@H](F)C[C@@H]1C(F)(F)[N+](=O)[O-] | 0.0 |
| O=[N+]([O-])[C@H]1O[C@H](F)C[C@H]1C(F)(F)[N+](=O)[O-] | 0.1 |
| O=[N+]([O-])[C@H]1O[C@H](F)C[C@@H]1C(F)(F)[N+](=O)[O-] | 0.4 |
| O=[N+]([O-])[C@H]1O[C@@H](F)C[C@H]1C(F)(F)[N+](=O)[O-] | 3.2 |